# Bond dissociation enthalpies (calculated, isolated molecules, 298.15 K, ±2 kJ/mol)

## CC(C)CNC(=O)C(S)CO

| bond | radicals formed | bond dissociation enthalpy (kJ/mol) |
| --- | --- | --- |
| C-C | methyl radical ([CH3]) + C[CH]CNC(=O)C(S)CO | 373.8 |
| C-C | isopropyl radical (C[CH]C) + [CH2]NC(=O)C(S)CO | 345.3 |
| C-N | [CH2]C(C)C + [NH]C(=O)C(S)CO | 414.7 |
| C-N | CC(C)C[NH] + O=[C]C(S)CO | 421.2 |
| C-C | CC(C)CN[C]=O + OC[CH]S | 351.6 |
| C-S | CC(C)CNC(=O)[CH]CO + sulfanyl radical ([SH]) | 298.6 |
| C-C | CC(C)CNC(=O)[CH]S + [CH2]O | 336.5 |
| C-O | [CH2]C(S)C(=O)NCC(C)C + hydroxyl radical ([OH]) | 407.0 |
| C-H | [CH2]C(C)CNC(=O)C(S)CO + hydrogen atom ([H]) | 426.8 |
| C-H | C[C](C)CNC(=O)C(S)CO + hydrogen atom ([H]) | 408.1 |
| C-H | CC(C)[CH]NC(=O)C(S)CO + hydrogen atom ([H]) | 393.0 |
| N-H | CC(C)C[N]C(=O)C(S)CO + hydrogen atom ([H]) | 455.5 |
| C-H | CC(C)CNC(=O)[C](S)CO + hydrogen atom ([H]) | 372.1 |
| S-H | CC(C)CNC(=O)C([S])CO + hydrogen atom ([H]) | 366.9 |
| C-H | CC(C)CNC(=O)C(S)[CH]O + hydrogen atom ([H]) | 391.6 |
| O-H | CC(C)CNC(=O)C(S)C[O] + hydrogen atom ([H]) | 448.3 |

## CC(CC(=O)O)C(=O)NCC#N

| bond | radicals formed | bond dissociation enthalpy (kJ/mol) |
| --- | --- | --- |
| C-C | methyl radical ([CH3]) + N#CCNC(=O)[CH]CC(=O)O | 362.5 |
| C-C | C[CH]C(=O)NCC#N + [CH2]C(=O)O | 342.3 |
| C-C | [CH2]C(C)C(=O)NCC#N + O=[C]O | 401.0 |
| C-O | CC(C[C]=O)C(=O)NCC#N + hydroxyl radical ([OH]) | 466.2 |
| C-C | C[CH]CC(=O)O + N#CCN[C]=O | 379.7 |
| C-N | CC([C]=O)CC(=O)O + N#CC[NH] | 416.8 |
| C-N | CC(CC(=O)O)C([NH])=O + [CH2]C#N | 364.5 |
| C-C | [CH2]NC(=O)C(C)CC(=O)O + [C]#N | 463.8 |
| C-H | [CH2]C(CC(=O)O)C(=O)NCC#N + hydrogen atom ([H]) | 429.0 |
| C-H | C[C](CC(=O)O)C(=O)NCC#N + hydrogen atom ([H]) | 392.7 |
| C-H | CC([CH]C(=O)O)C(=O)NCC#N + hydrogen atom ([H]) | 393.1 |
| O-H | CC(CC([O])=O)C(=O)NCC#N + hydrogen atom ([H]) | 468.7 |
| N-H | CC(CC(=O)O)C(=O)[N]CC#N + hydrogen atom ([H]) | 453.0 |
| C-H | CC(CC(=O)O)C(=O)N[CH]C#N + hydrogen atom ([H]) | 359.8 |